Heats of reaction (calculated, isolated molecules, 298.15 K, ±2 kJ/mol)

| reaction | type | ΔH (kJ/mol) | ΔG (kJ/mol) |
| --- | --- | --- | --- |
| O=C1CCC(=O)N1 + chlorine (ClCl) → O=C1CC(Cl)C(=O)N1 + hydrogen chloride (Cl) | chlorination of a saturated carbon | -101.7 | -100.3 |